Bond lengths and angles of CC#CC[C@@](O)(C#N)C(F)(F)F (calculated, gas phase, atoms numbered as in the SMILES, hydrogens last)

{"bond": "C1-C2", "length_angstrom": 1.459}
{"bond": "C2#C3", "length_angstrom": 1.206}
{"bond": "C3-C4", "length_angstrom": 1.460}
{"bond": "C4-C5", "length_angstrom": 1.546}
{"bond": "C5-O6", "length_angstrom": 1.396}
{"bond": "C5-C7", "length_angstrom": 1.475}
{"bond": "C7#N8", "length_angstrom": 1.155}
{"bond": "C5-C9", "length_angstrom": 1.544}
{"bond": "C9-F10", "length_angstrom": 1.326}
{"bond": "C9-F11", "length_angstrom": 1.330}
{"bond": "C9-F12", "length_angstrom": 1.334}

{"angle": "C1-C2-C3", "value_degrees": 178.3}
{"angle": "C2-C3-C4", "value_degrees": 176.5}
{"angle": "C3-C4-C5", "value_degrees": 111.3}
{"angle": "C4-C5-O6", "value_degrees": 112.3}
{"angle": "C4-C5-C7", "value_degrees": 108.3}
{"angle": "C4-C5-C9", "value_degrees": 111.4}
{"angle": "O6-C5-C7", "value_degrees": 107.9}
{"angle": "O6-C5-C9", "value_degrees": 109.2}
{"angle": "C7-C5-C9", "value_degrees": 107.5}
{"angle": "C5-C7-N8", "value_degrees": 177.1}
{"angle": "C5-C9-F10", "value_degrees": 111.0}
{"angle": "C5-C9-F11", "value_degrees": 110.5}
{"angle": "C5-C9-F12", "value_degrees": 110.9}
{"angle": "F10-C9-F11", "value_degrees": 108.1}